Electron affinities of radicals, computed (isolated molecules, 298.15 K, ±0.6 kcal/mol)

radical                                 anion                                    electron affinity (kcal/mol)
[CH2]S(=O)(=O)c1cccc(CCO)c1             [CH2-]S(=O)(=O)c1cccc(CCO)c1             57.0
CS(=O)(=O)c1cccc(CC[O])c1               CS(=O)(=O)c1cccc(CC[O-])c1               60.4
[CH2]S(=O)(=O)c1cccc(CC[N+](=O)[O-])c1  [CH2-]S(=O)(=O)c1cccc(CC[N+](=O)[O-])c1  59.7
[CH2]S(=O)(=O)c1cccc(CCc2ccccc2)c1      [CH2-]S(=O)(=O)c1cccc(CCc2ccccc2)c1      54.2
CSCCc1cccc(C([O])=O)c1                  CSCCc1cccc(C(=O)[O-])c1                  85.5
CSCCc1cccc(C([NH])=O)c1                 CSCCc1cccc(C([NH-])=O)c1                 72.7